Conformers of CN(C)c1ccc2ccc(S)nc2c1, computed (gas phase, atoms numbered as in the SMILES, hydrogens last, ±0.4 kJ/mol):

conformer: shape | relative energy (kJ/mol)
1: C1-N2-C4-C5 26°; C9-C10-S11-H25 180° | 0.0
2: C1-N2-C4-C5 -168°; C9-C10-S11-H25 0° | 4.2